Enthalpies of isomers, computed (gas phase, 298.15 K)

**C6H7F3OS (±0.9 kJ/mol)**

isomer	enthalpy above the lowest of these (kJ/mol)
C[S@](=O)[C@@H]1C=C(C(F)(F)F)C1	0
C[S@](=O)[C@H]1C=C(C(F)(F)F)C1	1

**C7H8O4 (±0.9 kJ/mol)**

isomer	enthalpy above the lowest of these (kJ/mol)
O=C[C@H]1C(=O)OC[C@H]1[C@H]1CO1	9
O=C[C@H]1C(=O)OC[C@H]1[C@@H]1CO1	9
O=C[C@H]1C(=O)OC[C@@H]1[C@H]1CO1	0
O=C[C@H]1C(=O)OC[C@@H]1[C@@H]1CO1	2

**C7H10O3 (±1.9 kJ/mol)**

isomer	enthalpy above the lowest of these (kJ/mol)
C=CC/C=C/OCC(=O)O	11
C=CCO/C=C/CC(=O)O	0
CC(=O)C/C=C/OCC=O	35
C=C[C@H](O)O/C=C\[C@H]1CO1	165
O=C(O)/C=C/OCC1CC1	3

**C11H17NOS (±1 kJ/mol)**

isomer	enthalpy above the lowest of these (kJ/mol)
S[C@H]1CCC[C@@H]1CCCc1cnoc1	0
S[C@H]1CCC[C@H]1CCCc1cnoc1	2